# Conformers of c1cnc(CCc2cccc3ccccc23)nc1, calculated (isolated molecules, atoms numbered as in the SMILES, hydrogens last, ±0.1 kcal/mol)

conformer,shape,ΔE (kcal/mol)
1,N3-C4-C5-C6 103°; C4-C5-C6-C7 176°; C5-C6-C7-C8 101°,0.00
2,N3-C4-C5-C6 64°; C4-C5-C6-C7 58°; C5-C6-C7-C8 -101°,0.05
3,N3-C4-C5-C6 117°; C4-C5-C6-C7 -58°; C5-C6-C7-C8 101°,0.06
4,N3-C4-C5-C6 80°; C4-C5-C6-C7 65°; C5-C6-C7-C8 86°,0.08